Deprotonation enthalpies of CC(O)N=O (calculated, isolated molecules, 298.15 K, ±0.017 eV):

{"ion_formed": "CC([O-])N=O", "atom": "O", "deprotonation_enthalpy_ev": 15.670}